# Heats of reaction (computed, isolated molecules, 298.15 K, ±2 kJ/mol)

reaction: type | heat of reaction (kJ/mol)
N#CCC(=N)N + ClCl (chlorine) -> N#CC(Cl)C(=N)N + Cl (hydrogen chloride): chlorination of a saturated carbon | -89.5
N#CCC(=N)N + O (water) -> N=C(N)CC(N)=O: addition of water to the C≡N bond | -86.0
N#CCC(=N)N + [H][H] (hydrogen) -> N#CCC(N)N: hydrogenation of the C=N bond | -63.2
N#CCC(=N)N + C (methane) -> C#N (hydrogen cyanide) + CCC(=N)N: exchange of groups with methane | 34.0
N#CCC(=N)N + C (methane) -> CC#N (acetonitrile) + CC(=N)N: exchange of groups with methane | -3.6
C=CCC(N)=O + O (water) -> NC(=O)CCCO: addition of water to the C=C bond | -47.7
C=CCC(N)=O + [H][H] (hydrogen) -> CCCC(N)=O: hydrogenation of the C=C bond | -131.0
C=CCC(N)=O + Br (hydrogen bromide) -> CC(Br)CC(N)=O: addition of hydrogen bromide to the C=C bond | -85.4
C=CCC(N)=O + C (methane) -> C=C (ethylene) + CCC(N)=O: exchange of groups with methane | 16.8
C=CCC(N)=O + C=CC=C (1,3-butadiene) -> NC(=O)CC1CC=CCC1: Diels-Alder reaction with 1,3-butadiene | -171.1
C=CCC(N)=O + O (water) -> C=CCC(=O)O + N (ammonia): hydrolysis of the C(=O)-N bond | 1.7
C=CCC(N)=O + Cl (hydrogen chloride) -> CC(Cl)CC(N)=O: addition of hydrogen chloride to the C=C bond | -77.6
C=CCC(N)=O + BrBr (bromine) -> NC(=O)CC(Br)CBr: addition of bromine to the C=C bond | -127.1
Oc1ccncn1 + O[N+](=O)[O-] (nitric acid) -> O=[N+]([O-])c1cncnc1O + O (water): nitration of the aromatic ring with nitric acid | -106.3
Oc1ccncn1 + ClCl (chlorine) -> Oc1cc(Cl)ncn1 + Cl (hydrogen chloride): chlorination of the aromatic ring | -126.4
Oc1ccncn1 + O[N+](=O)[O-] (nitric acid) -> O=[N+]([O-])c1cc(O)ncn1 + O (water): nitration of the aromatic ring with nitric acid | -109.0
Oc1ccncn1 + ClCl (chlorine) -> Oc1ccnc(Cl)n1 + Cl (hydrogen chloride): chlorination of the aromatic ring | -124.3
C=Cn1ncc(C)n1 + [H][H] (hydrogen) -> CCn1ncc(C)n1: hydrogenation of the C=C bond | -124.1
C=Cn1ncc(C)n1 + Cl (hydrogen chloride) -> Cc1cnn(C(C)Cl)n1: addition of hydrogen chloride to the C=C bond | -58.7
C=Cn1ncc(C)n1 + O (water) -> Cc1cnn(CCO)n1: addition of water to the C=C bond | -39.0
C=Cn1ncc(C)n1 + O (water) -> Cc1cnn(C(C)O)n1: addition of water to the C=C bond | -56.9
C=Cn1ncc(C)n1 + Br (hydrogen bromide) -> Cc1cnn(CCBr)n1: addition of hydrogen bromide to the C=C bond | -61.9
C=Cn1ncc(C)n1 + O[N+](=O)[O-] (nitric acid) -> C=Cn1nc(C)c([N+](=O)[O-])n1 + O (water): nitration of the aromatic ring with nitric acid | -104.8
C=Cn1ncc(C)n1 + ClCl (chlorine) -> C=Cn1ncc(CCl)n1 + Cl (hydrogen chloride): chlorination of a saturated carbon | -107.3
C=Cn1ncc(C)n1 + Cl (hydrogen chloride) -> Cc1cnn(CCCl)n1: addition of hydrogen chloride to the C=C bond | -52.5
OCCCO[SiH3] + ClCl (chlorine) -> OCC(Cl)CO[SiH3] + Cl (hydrogen chloride): chlorination of a saturated carbon | -126.6
OCCCO[SiH3] -> C=CCO[SiH3] + O (water): loss of water | 44.6
OCCCO[SiH3] + C (methane) -> CCCO (1-propanol) + CO[SiH3]: exchange of groups with methane | 30.2
OCCCO[SiH3] -> O=CCCO[SiH3] + [H][H] (hydrogen): loss of hydrogen from the alcohol | 76.8
OCCCO[SiH3] + C (methane) -> CCO (ethanol) + CCO[SiH3]: exchange of groups with methane | 15.7
OCCCO[SiH3] + ClCl (chlorine) -> OC(Cl)CCO[SiH3] + Cl (hydrogen chloride): chlorination of a saturated carbon | -147.9
Cn1nnc(S)n1 + ClCl (chlorine) -> Sc1nnn(CCl)n1 + Cl (hydrogen chloride): chlorination of a saturated carbon | -101.2
CC(Br)=NO + Cl (hydrogen chloride) -> CC(Cl)=NO + Br (hydrogen bromide): exchange of bromine for chlorine | 5.1
CC(Br)=NO + [H][H] (hydrogen) -> CC(Br)NO: hydrogenation of the C=N bond | -72.4
CC(Br)=NO + ClCl (chlorine) -> ON=C(Br)CCl + Cl (hydrogen chloride): chlorination of a saturated carbon | -100.7
CC(Br)=NO + C (methane) -> CC (ethane) + ON=CBr: exchange of groups with methane | 36.9
CCC(=O)F + ClCl (chlorine) -> O=C(F)CCCl + Cl (hydrogen chloride): chlorination of a saturated carbon | -110.6
CCC(=O)F + ClCl (chlorine) -> CC(Cl)C(=O)F + Cl (hydrogen chloride): chlorination of a saturated carbon | -101.6
CCC(=O)F + C (methane) -> CC (ethane) + CC(=O)F: exchange of groups with methane | 12.3
CS(=O)CC[SiH3] + C (methane) -> CCS(C)=O + C[SiH3]: exchange of groups with methane | 0.9
CS(=O)CC[SiH3] + C (methane) -> CC[SiH3] + CS(C)=O (dimethyl sulfoxide): exchange of groups with methane | 17.0
CS(=O)CC[SiH3] + ClCl (chlorine) -> O=S(CCl)CC[SiH3] + Cl (hydrogen chloride): chlorination of a saturated carbon | -105.4
CS(=O)CC[SiH3] + ClCl (chlorine) -> CS(=O)CC([SiH3])Cl + Cl (hydrogen chloride): chlorination of a saturated carbon | -112.7
CC(C)(C)c1ccoc1 + ClCl (chlorine) -> CC(C)(C)c1coc(Cl)c1 + Cl (hydrogen chloride): chlorination of the aromatic ring | -112.6
CC(C)(C)c1ccoc1 + O[N+](=O)[O-] (nitric acid) -> CC(C)(C)c1ccoc1[N+](=O)[O-] + O (water): nitration of the aromatic ring with nitric acid | -99.5
CC(C)(C)c1ccoc1 + C (methane) -> CC(C)C (isobutane) + Cc1ccoc1: exchange of groups with methane | 19.0
CC(C)(C)c1ccoc1 + O[N+](=O)[O-] (nitric acid) -> CC(C)(C)c1coc([N+](=O)[O-])c1 + O (water): nitration of the aromatic ring with nitric acid | -109.4
CC(C)(C)c1ccoc1 + ClCl (chlorine) -> CC(C)(CCl)c1ccoc1 + Cl (hydrogen chloride): chlorination of a saturated carbon | -119.8
CC(C)(C)c1ccoc1 + ClCl (chlorine) -> CC(C)(C)c1cocc1Cl + Cl (hydrogen chloride): chlorination of the aromatic ring | -109.6
O=NCCB(O)O + C (methane) -> CCB(O)O + CN=O: exchange of groups with methane | 26.2
O=NCCB(O)O + C (methane) -> CB(O)O + CCN=O: exchange of groups with methane | 8.9
O=NCCB(O)O + ClCl (chlorine) -> O=NC(Cl)CB(O)O + Cl (hydrogen chloride): chlorination of a saturated carbon | -116.4
O=NCCB(O)O + ClCl (chlorine) -> O=NCC(Cl)B(O)O + Cl (hydrogen chloride): chlorination of a saturated carbon | -116.2
FN1CCC(Cl)C1 + ClCl (chlorine) -> FN1CCC(Cl)C1Cl + Cl (hydrogen chloride): chlorination of a saturated carbon | -109.2
FN1CCC(Cl)C1 + ClCl (chlorine) -> FN1CC(Cl)CC1Cl + Cl (hydrogen chloride): chlorination of a saturated carbon | -117.4
FN1CCC(Cl)C1 -> FN1CC=CC1 + Cl (hydrogen chloride): loss of hydrogen chloride | 72.4
FN1CCC(Cl)C1 + O (water) -> OC1CCN(F)C1 + Cl (hydrogen chloride): exchange of chlorine for hydroxyl | 21.4
FN1CCC(Cl)C1 -> FN1C=CCC1 + Cl (hydrogen chloride): loss of hydrogen chloride | 58.9